Computed isomers (gas phase, 298.15 K):

C11H13NO3 (±0.2 kcal/mol)

isomer	relative enthalpy (kcal/mol)
CO/C(CC(=O)O)=N/Cc1ccccc1	0.0
CO/C(CC(=O)O)=N\Cc1ccccc1	1.6

C15H22 (±0.2 kcal/mol)

isomer	relative enthalpy (kcal/mol)
CC(C)(C)C/C=C/CCc1ccccc1	0.0
CC(C)(C)C/C=C\CCc1ccccc1	1.2

C10H15BN2O5 (±0.3 kcal/mol)

isomer	relative enthalpy (kcal/mol)
OB(O)[C@H]1NCC[C@]2([C@@H](O)c3ccco3)N[C@@H]2O1	0.0
OB(O)[C@H]1NCC[C@]2([C@H](O)c3ccco3)N[C@@H]2O1	3.7
OB(O)[C@H]1NCC[C@@]2([C@H](O)c3ccco3)N[C@H]2O1	2.8

C9H17P (±0.5 kcal/mol)

isomer	relative enthalpy (kcal/mol)
CC(C)CC=C=CP(C)C	26.8
C[C@H]1CCC=C[C@@H]1P(C)C	0.0
CP(C)[C@H]1CCC[C@H]2C[C@H]21	10.8
C=CC[C@H]1CC[C@@H]1P(C)C	24.9
CP(C)[C@H]1C=C1C(C)(C)C	43.9

C5H6BF3O4 (±0.2 kcal/mol)

isomer	relative enthalpy (kcal/mol)
O=C(/C=C\B(O)O)COC(F)(F)F	0.9
O=C(/C=C/B(O)O)COC(F)(F)F	0.0

C13H16OS (±0.2 kcal/mol)

isomer	relative enthalpy (kcal/mol)
C[S@](=O)[C@@H]1CCC=C[C@H]1c1ccccc1	0.0
C[S@](=O)[C@H]1CCC=C[C@H]1c1ccccc1	0.8
C[S@](=O)[C@@H]1CCC=C[C@@H]1c1ccccc1	0.6
C[S@](=O)[C@H]1CCC=C[C@@H]1c1ccccc1	0.0

C6H10N3P (±0.5 kcal/mol)

isomer	relative enthalpy (kcal/mol)
CP(C)c1nccnc1N	0.0
CP(C)CC(N)(C#N)C#N	20.9
C=Cn1ncnc1P(C)C	21.1
CP(C)c1ncc(N)cn1	4.4
CP(C)c1ncncc1N	2.4

C14H20N4OSSi (±0.9 kcal/mol)

isomer	relative enthalpy (kcal/mol)
C[Si](C)(COCCSc1ccncn1)c1cccc(N)n1	4.4
C[Si](C)(C)[C@H]1CC[C@@H]1NC(=O)Nc1ccc2nnsc2c1	0.0